Calculated geometry (gas phase, Å, at the energy minimum):

CO[C@]12CCC[C@@]1([C@@H](O)c1ccc(S(C)(=O)=O)c(C(=O)O)c1)CC2, C17H22O6S

Rotational constants (GHz): 0.513, 0.110, 0.104

46
CO[C@]12CCC[C@@]1([C@@H](O)c1ccc(S(C)(=O)=O)c(C(=O)O)c1)CC2
C 0.75 -3.12 1.19
H 1.51 2.67 0.60
O 1.65 -4.75 -1.26
H 0.05 4.89 -2.41
H -2.17 2.89 -2.45
H -3.25 2.17 -0.08
H 1.90 -6.55 2.12
C 0.50 4.93 -1.42
H -0.49 2.66 -2.96
H 2.42 -5.56 0.72
H 1.43 1.07 -1.00
H -0.92 1.59 1.81
H -1.13 4.12 0.94
O 0.59 3.64 -0.85
O -0.39 -5.42 0.85
C -0.66 2.97 -0.79
C 0.88 -0.77 1.74
C -1.19 1.03 -1.64
H -3.07 2.76 1.57
C -2.52 2.49 0.67
C -1.49 1.38 0.90
C 0.80 -2.10 2.14
H -0.58 0.35 -2.23
H -0.08 5.60 -0.78
H -2.18 0.58 -1.52
S 0.48 -4.77 1.79
H 2.73 -5.00 2.41
C -0.55 1.49 -0.30
C 2.06 -5.54 1.75
O 0.09 -4.66 3.16
C -1.20 2.49 -2.16
H 0.88 -1.24 -1.61
O -0.01 -3.60 -2.23
C 0.88 -0.44 0.39
C -1.68 3.65 0.12
C 0.84 -1.47 -0.56
C 0.79 -2.81 -0.17
H 0.74 -2.36 3.19
C 0.88 0.99 -0.06
C 0.86 -3.84 -1.24
O 1.51 1.77 0.94
H -1.93 0.39 0.99
H 1.52 5.31 -1.50
H -2.28 4.41 -0.38
H 0.13 -4.30 -2.89
H 0.93 0.02 2.47

CO[C@]12CCC[C@@]1(C=O)CCN2, C9H15NO2

Rotational constants (GHz): 1.123, 0.939, 0.904

27
CO[C@]12CCC[C@@]1(C=O)CCN2
N 1.34 0.27 0.77
H -1.10 -1.49 2.57
H 2.32 -1.19 -0.46
C -0.00 -0.17 0.48
H -2.11 0.89 -1.39
O -1.73 -1.26 -2.27
C -1.11 1.93 0.22
H 1.53 -0.08 -2.48
C -0.15 0.10 -1.06
C 2.17 -0.11 -0.38
H -0.22 2.54 0.35
O -0.21 -1.56 0.69
C -0.64 -1.14 -1.77
C -1.12 1.28 -1.17
H 0.66 -1.71 2.57
H -0.75 0.99 2.18
H 0.09 -1.96 -1.84
H -0.85 1.96 -1.97
H 1.43 1.47 -1.64
H -2.00 0.21 1.17
H 3.14 0.38 -0.33
H 1.69 -0.08 1.65
C -0.26 -1.95 2.04
H -1.98 2.55 0.40
C 1.30 0.40 -1.53
H -0.39 -3.03 2.05
C -1.04 0.73 1.16